# Heats of reaction (calculated, isolated molecules, 298.15 K, ±3 kJ/mol)

{"reaction": "CC(C)c1ccnn1P(C)CCCO + chlorine (ClCl) = CP(CCCO)n1nccc1C(C)(C)Cl + hydrogen chloride (Cl)", "type": "chlorination of a saturated carbon", "delta_h_kj_per_mol": -121}
{"reaction": "NCCC#CCC(F)(F)F + chlorine (ClCl) = NCC(Cl)C#CCC(F)(F)F + hydrogen chloride (Cl)", "type": "chlorination of a saturated carbon", "delta_h_kj_per_mol": -116}
{"reaction": "C=C(C)C(C#N)CCO + water (O) = C=C(C)C(CCO)C(N)=O", "type": "addition of water to the C≡N bond", "delta_h_kj_per_mol": -75}
{"reaction": "CC(=O)C1CCC2CCCC2CS1 + hydrogen cyanide (C#N) = CC(O)(C#N)C1CCC2CCCC2CS1", "type": "addition of hydrogen cyanide to the carbonyl group", "delta_h_kj_per_mol": -47}
{"reaction": "CS(=O)(=O)C1CCCC1O + chlorine (ClCl) = CS(=O)(=O)C1CCCC1(O)Cl + hydrogen chloride (Cl)", "type": "chlorination of a saturated carbon", "delta_h_kj_per_mol": -142}
{"reaction": "COC(=O)c1cccc(OCF)c1 + chlorine (ClCl) = COC(=O)c1cccc(OC(F)Cl)c1 + hydrogen chloride (Cl)", "type": "chlorination of a saturated carbon", "delta_h_kj_per_mol": -120}
{"reaction": "N#CC=Cc1ccccc1 + 1,3-butadiene (C=CC=C) = N#CC1CC=CCC1c1ccccc1", "type": "Diels-Alder reaction with 1,3-butadiene", "delta_h_kj_per_mol": -152}
{"reaction": "C1NSC2COC12 + chlorine (ClCl) = ClC12COC1CNS2 + hydrogen chloride (Cl)", "type": "chlorination of a saturated carbon", "delta_h_kj_per_mol": -118}